Enthalpies of isomers, calculated (isolated molecules, 298.15 K)

C12H18N4O3S (±0.3 kcal/mol)

{"isomer": "O=S(=O)(c1c[nH]nn1)[C@@]12CCNC[C@@H]1CO[C@H]1CC[C@H]12", "relative_enthalpy_kcal_per_mol": 0.0}
{"isomer": "O=S(=O)(c1c[nH]nn1)[C@@]12CCNC[C@@H]1CO[C@@H]1CC[C@@H]12", "relative_enthalpy_kcal_per_mol": 3.7}
{"isomer": "O=S(=O)(c1c[nH]nn1)[C@@]12CCNC[C@@H]1CO[C@H]1CC[C@@H]12", "relative_enthalpy_kcal_per_mol": 6.3}
{"isomer": "O=S(=O)(c1c[nH]nn1)[C@@]12CCNC[C@H]1CO[C@H]1CC[C@@H]12", "relative_enthalpy_kcal_per_mol": 16.8}

C6H9N3O3S (±0.2 kcal/mol)

{"isomer": "CS(=O)(=O)Cc1nc[nH]c1/C=N\\O", "relative_enthalpy_kcal_per_mol": 0.0}
{"isomer": "CS(=O)(=O)Cc1nc[nH]c1/C=N/O", "relative_enthalpy_kcal_per_mol": 1.0}

C10H18O (±0.2 kcal/mol)

{"isomer": "C=CCC/C(O)=C/C(C)(C)C", "relative_enthalpy_kcal_per_mol": 0.0}
{"isomer": "C=CCC/C(O)=C\\C(C)(C)C", "relative_enthalpy_kcal_per_mol": 2.0}

C11H8N2O2 (±0.7 kcal/mol)

{"isomer": "N#Cc1ccc([C@@H]2CC(=O)NC2=O)cc1", "relative_enthalpy_kcal_per_mol": 0.0}
{"isomer": "N#C[C@@H]1C(=O)NC(=O)[C@H]1c1ccccc1", "relative_enthalpy_kcal_per_mol": 5.8}
{"isomer": "N#Cc1ccc(C[C@@H](C#N)C(=O)O)cc1", "relative_enthalpy_kcal_per_mol": 17.3}
{"isomer": "C#C[C@@H]1C(=O)NC(=O)[C@H]1c1ccncc1", "relative_enthalpy_kcal_per_mol": 43.4}
{"isomer": "C#CC[C@@H](C#N)c1ccc([N+](=O)[O-])cc1", "relative_enthalpy_kcal_per_mol": 125.7}

C12H20 (±0.2 kcal/mol)

{"isomer": "C1C[C@@H]2CC[C@H]3CCC[C@@H]3[C@H]2C1", "relative_enthalpy_kcal_per_mol": 0.0}
{"isomer": "C1C[C@@H]2CC[C@H]3CCC[C@H]3[C@@H]2C1", "relative_enthalpy_kcal_per_mol": 0.6}
{"isomer": "C1C[C@@H]2CC[C@H]3CCC[C@@H]3[C@@H]2C1", "relative_enthalpy_kcal_per_mol": 1.1}
{"isomer": "C1C[C@@H]2CC[C@@H]3CCC[C@@H]3[C@H]2C1", "relative_enthalpy_kcal_per_mol": 3.3}

C6H9NO4 (±0.2 kcal/mol)

{"isomer": "O=C(/C=C/CCO)C[N+](=O)[O-]", "relative_enthalpy_kcal_per_mol": 0.0}
{"isomer": "O=C(/C=C\\CCO)C[N+](=O)[O-]", "relative_enthalpy_kcal_per_mol": 0.7}

C14H28N2O2 (±0.8 kcal/mol)

{"isomer": "NC[C@@H]1CNCCC[C@H]1OC1(O)CCCCCC1", "relative_enthalpy_kcal_per_mol": 0.0}
{"isomer": "CC(C)[C@@H]1CCN(CO)[C@H](/C=N\\OC(C)(C)C)C1", "relative_enthalpy_kcal_per_mol": 23.1}
{"isomer": "CCO[C@@H]1C[C@@H](C)[C@@]2(C)[C@@H]1[C@H](NO)C[C@H]2N(C)C", "relative_enthalpy_kcal_per_mol": 40.6}
{"isomer": "CC(C)(C)CN(CO[C@@H]1CC[C@H](NO)C1)C1CC1", "relative_enthalpy_kcal_per_mol": 57.8}

C16H18N6S (±0.3 kcal/mol)

{"isomer": "CN(c1cccc2nc[nH]c12)[C@@H]1CN[C@H]2Sc3[nH]cnc3[C@H]2C1", "relative_enthalpy_kcal_per_mol": 0.0}
{"isomer": "CN(c1cccc2nc[nH]c12)[C@@H]1CN[C@@H]2Sc3[nH]cnc3[C@@H]2C1", "relative_enthalpy_kcal_per_mol": 1.7}
{"isomer": "CN(c1cccc2nc[nH]c12)[C@@H]1CN[C@@H]2Sc3[nH]cnc3[C@H]2C1", "relative_enthalpy_kcal_per_mol": 4.7}
{"isomer": "CN(c1cccc2nc[nH]c12)[C@@H]1CN[C@H]2Sc3[nH]cnc3[C@@H]2C1", "relative_enthalpy_kcal_per_mol": 6.6}